# Bond strengths of CC(=O)OOCc1ccc(C)cc1, computed (gas phase, 298.15 K, some bonds left out, machine-learned potential, ±2 kJ/mol)

{"bond": "C-O", "radicals_formed": "acetyl radical, C[C]=O + Cc1ccc(CO[O])cc1", "bond_dissociation_enthalpy_kj_per_mol": 328}
{"bond": "O-O", "radicals_formed": "CC([O])=O + Cc1ccc(C[O])cc1", "bond_dissociation_enthalpy_kj_per_mol": 154}
{"bond": "C-O", "radicals_formed": "CC(=O)O[O] + [CH2]c1ccc(C)cc1", "bond_dissociation_enthalpy_kj_per_mol": 266}
{"bond": "C-C", "radicals_formed": "CC(=O)OOCc1cc[c]cc1 + methyl radical, [CH3]", "bond_dissociation_enthalpy_kj_per_mol": 432}
{"bond": "C-H", "radicals_formed": "[CH2]C(=O)OOCc1ccc(C)cc1 + hydrogen atom, [H]", "bond_dissociation_enthalpy_kj_per_mol": 414}
{"bond": "C-H", "radicals_formed": "CC(=O)OOCc1[c]cc(C)cc1 + hydrogen atom, [H]", "bond_dissociation_enthalpy_kj_per_mol": 471}
{"bond": "C-H", "radicals_formed": "CC(=O)OOCc1c[c]c(C)cc1 + hydrogen atom, [H]", "bond_dissociation_enthalpy_kj_per_mol": 471}
{"bond": "C-H", "radicals_formed": "[CH2]c1ccc(COOC(C)=O)cc1 + hydrogen atom, [H]", "bond_dissociation_enthalpy_kj_per_mol": 374}